Reaction enthalpies from bond strengths (computed, isolated molecules, 298.15 K, bond dissociation enthalpies in kJ/mol, machine-learned potential, ±3 kJ/mol):

COC(=O)c1ccc2cccc(N)c2c1 + Cl (hydrogen chloride) → Nc1cccc2ccc(C(=O)OCCl)cc12 + [H][H] (hydrogen): ΔH 71.9 kJ/mol
  broken: C-H in COC(=O)c1ccc2cccc(N)c2c1 414.6, Cl-H in Cl (hydrogen chloride) 431.1
  formed: C-Cl in Nc1cccc2ccc(C(=O)OCCl)cc12 338.4, H-H in [H][H] (hydrogen) 435.4